## Computed deprotonation enthalpies (isolated molecules, 298.15 K, machine-learned potential, ±0.5 kcal/mol)

### CN(C)CC(=O)NC[N+](=O)[O-]

ion formed,atom,deprotonation enthalpy (kcal/mol)
CN(C)CC(=O)[N-]C[N+](=O)[O-],N,346.0
CN(C)CC(=O)N[CH-][N+](=O)[O-],C,347.6
CN(C)[CH-]C(=O)NC[N+](=O)[O-],C,362.4

### CN(C)CNC(=O)CBr

ion formed,atom,deprotonation enthalpy (kcal/mol)
CN(C)C[N-]C(=O)CBr,N,351.0
CN(C)CNC(=O)[CH-]Br,C,364.0

### CN(C)CNC(=O)CC(=O)OO

ion formed,atom,deprotonation enthalpy (kcal/mol)
CN(C)CNC(=O)[CH-]C(=O)OO,C,332.8
CN(C)C[N-]C(=O)CC(=O)OO,N,347.3
CN(C)CNC(=O)CC(=O)O[O-],O,348.8

### CN(C)CNC(=O)CC(C)(C)C

ion formed,atom,deprotonation enthalpy (kcal/mol)
CN(C)C[N-]C(=O)CC(C)(C)C,N,355.7
CN(C)CNC(=O)[CH-]C(C)(C)C,C,372.8

### CN(C)CNC(=O)CC(F)(F)F

ion formed,atom,deprotonation enthalpy (kcal/mol)
CN(C)C[N-]C(=O)CC(F)(F)F,N,348.7
CN(C)CNC(=O)[CH-]C(F)(F)F,C,353.9

### CN(C)CNC(=O)CC=O

ion formed,atom,deprotonation enthalpy (kcal/mol)
CN(C)CNC(=O)[CH-]C=O,C,335.0
CN(C)C[N-]C(=O)CC=O,N,349.4

### CN(C)CNC(=O)CCN

ion formed,atom,deprotonation enthalpy (kcal/mol)
CN(C)C[N-]C(=O)CCN,N,355.8
CN(C)CNC(=O)[CH-]CN,C,372.0

### CN(C)CNC(=O)CCO

ion formed,atom,deprotonation enthalpy (kcal/mol)
CN(C)C[N-]C(=O)CCO,N,349.2
CN(C)CNC(=O)[CH-]CO,C,366.3

### CN(C)CNC(=O)CCc1ccccc1

ion formed,atom,deprotonation enthalpy (kcal/mol)
CN(C)C[N-]C(=O)CCc1ccccc1,N,354.6
CN(C)CNC(=O)[CH-]Cc1ccccc1,C,370.5

### CN(C)CNC(=O)CCl

ion formed,atom,deprotonation enthalpy (kcal/mol)
CN(C)C[N-]C(=O)CCl,N,352.2
CN(C)CNC(=O)[CH-]Cl,C,365.0

### CN(C)CNC(=O)CF

ion formed,atom,deprotonation enthalpy (kcal/mol)
CN(C)C[N-]C(=O)CF,N,354.8
CN(C)CNC(=O)[CH-]F,C,374.3

### CN(C)CNC(=O)CP(C)(C)=O

ion formed,atom,deprotonation enthalpy (kcal/mol)
CN(C)C[N-]C(=O)CP(C)(C)=O,N,348.6
CN(C)CNC(=O)[CH-]P(C)(C)=O,C,353.0